Geometry and vibrations (computed, isolated molecules, Å, at the energy minimum)

C1CC[C@@H]2SCC[C@H]2CSC1, C9H16S2:

27
C1CC[C@@H]2SCC[C@H]2CSC1 C9H16S2
H -0.426 -0.944 -1.182
C 1.674 0.102 -0.174
H 2.205 1.467 -1.711
H -0.904 3.541 0.296
C -0.550 2.518 0.172
H 0.251 0.256 1.446
H 2.078 -0.725 -0.765
C 0.540 -0.464 0.683
H -0.009 -3.981 1.197
C -1.897 0.041 0.034
H 2.480 0.422 0.491
S 1.137 -1.928 1.614
C 1.312 1.240 -1.125
H 0.804 3.298 -1.281
C 0.831 2.542 -0.494
C 0.161 -3.078 0.616
C -1.113 -2.312 0.319
H -0.522 2.078 1.167
H 0.558 0.905 -1.839
H -2.782 -0.422 -0.405
C -0.706 -0.902 -0.126
H 1.558 2.890 0.246
H -1.709 -2.247 1.232
H -2.103 0.183 1.098
H 0.694 -3.341 -0.297
S -1.847 1.664 -0.764
H -1.717 -2.802 -0.447

Harmonic vibrations (cm^-1): 75, 101, 151, 198, 210, 242, 267, 294, 325, 356, 388, 462, 483, 497, 532, 684, 707, 715, 762, 778, 832, 833, 867, 885, 908, 963, 972, 994, 1019, 1050, 1069, 1096, 1105, 1118, 1149, 1160, 1196, 1206, 1225, 1246, 1274, 1284, 1292, 1301, 1317, 1335, 1343, 1366, 1380, 1389, 1393, 1406, 1458, 1477, 1482, 1484, 1490, 1494, 1495, 3018, 3022, 3027, 3034, 3038, 3040, 3053, 3060, 3064, 3067, 3082, 3084, 3088, 3091, 3118, 3124
Zero-point energy: 6.484 eV
Entropy at 298.15 K (vibrations below 60 cm^-1 counted as 60): 424.8 J/(mol K)
Rotational constants (GHz): 1.388, 0.614, 0.481

C1CC[C@@H]2SCC[C@@H]3CCC[C@@]32SC1, C12H20S2:

34
C1CC[C@@H]2SCC[C@@H]3CCC[C@@]32SC1 C12H20S2
H 1.939 -1.404 -0.351
C -2.321 -0.945 -0.899
H 3.127 -0.281 -2.640
C 1.106 0.347 -2.442
H 2.943 1.459 -2.563
H -0.286 -1.699 -1.240
C -1.564 0.716 0.740
H -0.326 1.144 3.240
H -0.952 -0.301 4.037
H 2.862 -0.838 1.018
S -0.039 1.257 -1.380
H -2.692 0.652 2.546
H -2.185 -0.932 1.989
C 2.589 0.522 -2.129
H 0.826 -0.704 -2.411
H -0.860 -1.929 0.393
H -3.659 0.291 0.343
C 2.192 -0.509 0.222
C 2.944 0.513 -0.643
C -2.724 0.382 -0.211
H -1.428 1.794 0.861
H 4.016 0.329 -0.557
H -2.856 1.167 -0.951
H 0.892 0.692 -3.453
H -2.987 -1.762 -0.626
C -0.328 0.104 0.031
S 0.690 -0.867 2.447
C -1.853 0.101 2.113
C -0.878 -1.239 -0.452
C 0.936 0.058 0.899
H 2.769 1.506 -0.228
H 1.154 1.086 1.203
H -2.370 -0.835 -1.980
C -0.679 0.124 3.072

Harmonic vibrations (cm^-1): 72, 100, 106, 141, 192, 211, 231, 248, 279, 284, 308, 340, 363, 380, 390, 433, 501, 513, 605, 655, 693, 705, 719, 734, 770, 794, 809, 836, 848, 903, 917, 923, 936, 961, 977, 993, 1025, 1041, 1058, 1068, 1080, 1097, 1118, 1133, 1144, 1159, 1182, 1216, 1221, 1229, 1241, 1252, 1256, 1281, 1282, 1301, 1313, 1321, 1323, 1340, 1342, 1362, 1372, 1378, 1388, 1394, 1398, 1464, 1470, 1483, 1488, 1491, 1497, 1502, 1509, 1522, 3021, 3023, 3024, 3029, 3033, 3035, 3042, 3058, 3061, 3066, 3070, 3070, 3073, 3077, 3087, 3100, 3104, 3112, 3118, 3124
Zero-point energy: 8.241 eV
Entropy at 298.15 K (vibrations below 60 cm^-1 counted as 60): 467.5 J/(mol K)
Rotational constants (GHz): 0.785, 0.553, 0.385

C1CC[C@@H]2SCC[C@@H]3CCC[C@]32SC1, C12H20S2:

34
C1CC[C@@H]2SCC[C@@H]3CCC[C@]32SC1 C12H20S2
H 2.398 -0.557 -2.527
H -0.773 -1.752 3.143
C -0.811 2.780 -0.350
H 0.296 2.707 1.493
H 1.893 -1.944 0.145
H 2.455 -2.282 -2.203
H 3.250 -0.930 -0.293
C -1.114 0.119 -1.037
H 0.445 -1.841 -3.376
S -1.993 1.720 -1.215
S 1.426 0.407 0.204
H -1.929 -0.609 -1.001
H 0.155 2.688 -0.843
H -1.010 -0.106 -3.132
H -0.055 -2.188 0.553
H -1.164 3.799 -0.495
C 2.185 -1.090 -0.467
C 1.936 -1.355 -1.942
C -0.191 -1.118 2.476
H -1.648 -1.571 0.940
H 0.390 0.689 -2.456
C -0.437 0.388 2.725
C -0.699 2.425 1.138
H -1.422 3.002 1.715
H -0.035 -2.226 -1.745
H 0.860 -1.358 2.632
C 0.470 -1.468 -2.351
C -0.943 0.942 1.389
H -1.162 0.565 3.519
H -2.022 0.773 1.332
H 0.491 0.883 3.011
C -0.302 -0.142 -2.304
C -0.361 -0.002 0.314
C -0.580 -1.353 1.011

Harmonic vibrations (cm^-1): 72, 123, 145, 166, 171, 211, 220, 244, 259, 294, 319, 346, 381, 400, 423, 441, 479, 526, 564, 614, 635, 691, 715, 754, 784, 794, 809, 830, 855, 894, 914, 931, 952, 984, 992, 1009, 1030, 1031, 1057, 1060, 1082, 1108, 1116, 1124, 1152, 1164, 1180, 1206, 1220, 1230, 1243, 1252, 1268, 1280, 1288, 1298, 1314, 1329, 1330, 1338, 1346, 1358, 1372, 1376, 1386, 1394, 1399, 1462, 1471, 1480, 1488, 1490, 1495, 1498, 1506, 1517, 3019, 3024, 3027, 3028, 3033, 3038, 3042, 3051, 3057, 3064, 3066, 3068, 3075, 3080, 3089, 3097, 3100, 3114, 3120, 3121
Zero-point energy: 8.244 eV
Entropy at 298.15 K (vibrations below 60 cm^-1 counted as 60): 462.4 J/(mol K)
Rotational constants (GHz): 0.717, 0.603, 0.431

C1CC[C@@H]2SCC[C@H]3CCC[C@]32SC1, C12H20S2:

34
C1CC[C@@H]2SCC[C@H]3CCC[C@]32SC1 C12H20S2
C 2.697 0.589 -0.232
H 4.249 -0.613 0.621
S -1.299 -0.491 2.190
S 1.261 0.453 -1.326
H 2.827 -2.502 1.374
C 3.245 -0.762 0.214
C 2.406 -1.502 1.250
C -1.335 2.314 -1.259
C -0.179 0.457 -0.173
C -0.620 1.910 0.045
H -2.254 2.855 -1.042
C -2.364 -1.315 0.991
H -1.304 1.946 0.893
H -1.015 -1.047 -1.513
C -2.601 -0.420 -0.210
H -1.915 -2.267 0.698
H -3.321 -0.889 -0.887
H 0.790 0.369 1.727
H 0.231 2.550 0.276
H -3.293 -1.532 1.516
C -1.617 0.998 -2.024
H -3.049 0.516 0.133
C 0.164 -0.293 1.123
H 3.443 1.108 -0.834
H -0.708 2.971 -1.858
C 0.915 -1.626 0.930
C -1.335 -0.127 -1.018
H -0.956 0.913 -2.885
H 0.778 -1.994 -0.088
H 0.484 -2.364 1.606
H 3.353 -1.383 -0.677
H -2.641 0.943 -2.393
H 2.461 1.245 0.608
H 2.504 -1.008 2.221

Harmonic vibrations (cm^-1): 70, 103, 118, 142, 189, 214, 247, 261, 269, 312, 321, 338, 374, 377, 400, 444, 476, 489, 650, 667, 690, 699, 707, 750, 777, 807, 824, 842, 850, 875, 906, 924, 949, 958, 971, 991, 1019, 1031, 1057, 1068, 1078, 1091, 1114, 1124, 1139, 1149, 1178, 1211, 1227, 1232, 1238, 1253, 1263, 1280, 1289, 1304, 1308, 1314, 1321, 1333, 1342, 1343, 1370, 1377, 1389, 1394, 1403, 1468, 1470, 1481, 1482, 1489, 1491, 1499, 1503, 1518, 3016, 3023, 3024, 3036, 3037, 3043, 3047, 3050, 3052, 3057, 3066, 3072, 3074, 3078, 3093, 3095, 3100, 3101, 3105, 3122
Zero-point energy: 8.240 eV
Entropy at 298.15 K (vibrations below 60 cm^-1 counted as 60): 464.7 J/(mol K)
Rotational constants (GHz): 0.757, 0.573, 0.393

C1CC[C@@H]2SCC[C@@H]3CCN[C@@H]3[C@@H]2NC1, C12H22N2S:

37
C1CC[C@@H]2SCC[C@@H]3CCN[C@@H]3[C@@H]2NC1 C12H22N2S
C -0.796 1.326 -0.023
H -0.648 1.349 3.082
H 1.343 1.262 0.012
C -1.345 -1.809 -0.836
H 2.425 -2.818 -2.363
C 0.737 -0.297 -1.261
N 1.868 -1.216 -1.086
C 0.360 1.693 2.837
H -1.764 -2.705 -1.303
H -2.994 -0.524 -1.335
C 0.304 2.837 1.825
H 2.215 0.871 2.132
H -0.793 -2.147 0.044
C -0.420 -1.131 -1.847
C 0.529 0.531 0.023
C 1.213 0.509 2.378
C 0.377 -2.139 -2.680
H 0.067 3.766 2.346
H 1.954 -1.377 -0.090
H -0.167 -0.668 1.494
H 0.731 -1.656 -3.592
H 1.326 -0.194 3.205
H -1.060 1.505 -1.068
H -1.708 2.945 1.070
H -3.278 -1.518 0.088
S -2.201 0.427 0.715
C 1.568 -2.474 -1.786
C -0.715 2.694 0.690
C -2.524 -0.929 -0.436
H 1.305 2.979 1.409
H -1.038 -0.511 -2.501
H 1.302 -3.268 -1.080
H -0.205 -3.014 -2.964
H 0.994 0.438 -2.035
H -0.483 3.449 -0.064
N 0.722 -0.254 1.235
H 0.799 2.069 3.764

Harmonic vibrations (cm^-1): 74, 82, 88, 133, 150, 200, 217, 253, 263, 288, 302, 316, 349, 370, 382, 442, 483, 527, 592, 631, 678, 691, 707, 713, 779, 796, 812, 835, 861, 883, 888, 906, 912, 939, 968, 976, 1004, 1006, 1034, 1038, 1050, 1062, 1091, 1094, 1127, 1134, 1143, 1168, 1176, 1188, 1204, 1207, 1221, 1239, 1247, 1260, 1281, 1300, 1308, 1316, 1323, 1332, 1338, 1346, 1353, 1364, 1377, 1381, 1388, 1396, 1404, 1412, 1422, 1472, 1484, 1487, 1491, 1493, 1494, 1498, 1509, 1530, 1534, 2969, 3007, 3019, 3021, 3022, 3024, 3028, 3032, 3035, 3035, 3044, 3049, 3065, 3070, 3071, 3074, 3078, 3082, 3092, 3103, 3485, 3502
Zero-point energy: 9.182 eV
Entropy at 298.15 K (vibrations below 60 cm^-1 counted as 60): 477.4 J/(mol K)
Rotational constants (GHz): 0.881, 0.448, 0.359

C1CC[C@@H]2SCC[C@@H]3CCN[C@H]3[C@@H]2NC1, C12H22N2S:

37
C1CC[C@@H]2SCC[C@@H]3CCN[C@H]3[C@@H]2NC1 C12H22N2S
N 0.766 1.244 -1.243
H 3.168 0.751 -2.564
H -3.312 -0.935 -0.238
C 0.335 0.310 -0.207
H -0.843 1.492 2.904
H 2.180 2.714 -1.615
C 3.086 -0.569 -0.885
C -1.843 -2.501 -0.315
C 3.195 0.835 -1.476
C 1.876 -1.352 -1.404
N -1.227 1.938 0.839
H 0.625 -1.752 0.292
H -1.238 -3.098 0.371
C -2.566 0.507 2.081
H 3.989 -1.118 -1.157
H 0.093 1.990 -1.336
C 0.577 -1.151 -0.620
H -2.528 -3.183 -0.819
H -0.349 2.440 0.809
S -0.754 -1.885 -1.621
C -1.669 1.721 2.219
C 2.099 1.794 -1.037
H -2.189 2.601 2.596
H 4.160 1.272 -1.209
C -1.109 0.620 0.171
H -0.984 -0.884 1.720
H 0.939 0.473 0.703
H -3.235 -1.947 1.199
H 2.091 -2.421 -1.398
H 3.076 -0.524 0.208
C -2.624 -1.440 0.445
H -2.788 0.022 3.030
C -1.767 -0.388 1.133
H -1.684 0.646 -0.760
H -3.507 0.796 1.608
H 1.703 -1.074 -2.446
H 2.260 2.057 0.021

Harmonic vibrations (cm^-1): 66, 79, 118, 121, 174, 208, 219, 261, 281, 285, 308, 332, 341, 384, 422, 428, 467, 500, 545, 571, 592, 637, 688, 704, 739, 804, 814, 840, 873, 880, 904, 907, 935, 954, 957, 969, 997, 1012, 1032, 1052, 1075, 1090, 1098, 1109, 1111, 1139, 1155, 1161, 1186, 1196, 1202, 1217, 1230, 1242, 1248, 1258, 1281, 1296, 1308, 1313, 1326, 1334, 1342, 1352, 1361, 1368, 1371, 1378, 1389, 1397, 1400, 1406, 1416, 1459, 1465, 1479, 1483, 1492, 1494, 1495, 1499, 1508, 1530, 2911, 2923, 2969, 3000, 3013, 3018, 3024, 3027, 3029, 3033, 3040, 3046, 3065, 3070, 3074, 3080, 3085, 3090, 3096, 3110, 3531, 3558
Zero-point energy: 9.166 eV
Entropy at 298.15 K (vibrations below 60 cm^-1 counted as 60): 476.9 J/(mol K)
Rotational constants (GHz): 0.759, 0.469, 0.323